Computed vibrations (isolated molecules, harmonic)

C#C[C@@H]1CN[C@H](CN)[C@@H](C)C1, C9H16N2

Harmonic vibrations (cm^-1): 68, 96, 127, 154, 191, 215, 235, 247, 304, 330, 368, 372, 419, 458, 508, 534, 577, 636, 644, 723, 795, 822, 824, 878, 899, 948, 949, 974, 998, 1032, 1070, 1093, 1108, 1122, 1133, 1171, 1179, 1208, 1250, 1270, 1278, 1312, 1334, 1340, 1358, 1370, 1380, 1398, 1414, 1414, 1432, 1485, 1488, 1503, 1504, 1509, 1513, 1658, 2170, 2855, 2927, 3012, 3023, 3028, 3036, 3046, 3079, 3087, 3093, 3099, 3119, 3466, 3505, 3535, 3593
Zero-point energy: 635.8 kJ/mol
Entropy at 298.15 K (vibrations below 60 cm^-1 counted as 60): 434.9 J/(mol K)
Rotational constants (GHz): 1.570, 0.800, 0.660

C#C[C@@H]1CN[C@H](CN)[C@H](C)C1, C9H16N2

Harmonic vibrations (cm^-1): 63, 110, 125, 151, 207, 222, 232, 264, 285, 316, 345, 415, 427, 475, 505, 525, 552, 610, 642, 647, 795, 807, 863, 892, 902, 933, 966, 993, 1001, 1039, 1048, 1091, 1098, 1118, 1132, 1187, 1191, 1211, 1221, 1275, 1288, 1299, 1322, 1344, 1360, 1366, 1386, 1404, 1414, 1417, 1425, 1495, 1502, 1505, 1512, 1515, 1528, 1659, 2170, 2968, 3001, 3016, 3023, 3031, 3032, 3042, 3078, 3088, 3093, 3104, 3110, 3463, 3503, 3524, 3591
Zero-point energy: 636.7 kJ/mol
Entropy at 298.15 K (vibrations below 60 cm^-1 counted as 60): 434.8 J/(mol K)
Rotational constants (GHz): 1.621, 0.763, 0.611